Computed torsional energies (gas phase, the rest relaxed at each angle, atoms numbered as in the SMILES, hydrogens last, ±0.4 kJ/mol):

N[C@@H]1C[C@@H]1[C@@H]1CO1

| C3-C4-C5-C6 angle (degrees) | torsional energy (kJ/mol) |
| --- | --- |
| -165 | 3 |
| -150 | 6 |
| -135 | 9 |
| -120 | 10 |
| -105 | 11 |
| -90 | 11 |
| -75 | 9 |
| -60 | 6 |
| -45 | 5 |
| -30 | 8 |
| -15 | 16 |
| 0 | 25 |
| 15 | 25 |
| 30 | 17 |
| 45 | 10 |
| 60 | 6 |
| 75 | 5 |
| 90 | 7 |
| 105 | 8 |
| 120 | 7 |
| 135 | 4 |
| 150 | 2 |
| 165 | 0 |
| 180 | 0 |

C[S@@](=O)c1ccn[nH]1

| C1-S2-C4-C5 angle (degrees) | torsional energy (kJ/mol) |
| --- | --- |
| -165 | 22 |
| -150 | 20 |
| -135 | 18 |
| -120 | 16 |
| -105 | 15 |
| -90 | 14 |
| -75 | 13 |
| -60 | 13 |
| -45 | 13 |
| -30 | 14 |
| -15 | 14 |
| 0 | 13 |
| 15 | 11 |
| 30 | 7 |
| 45 | 3 |
| 60 | 1 |
| 75 | 0 |
| 90 | 1 |
| 105 | 4 |
| 120 | 8 |
| 135 | 12 |
| 150 | 16 |
| 165 | 19 |
| 180 | 22 |